**Heats of reaction (computed, isolated molecules, 298.15 K, ±2 to 5 kJ/mol)**

{"reaction": "Nc1ccc(N)c(CO)c1 + O[N+](=O)[O-] (nitric acid) -> Nc1cc([N+](=O)[O-])c(N)cc1CO + O (water)", "delta_h_kj_per_mol": -136, "gibbs_energy_of_reaction_kj_per_mol": -129}
{"reaction": "Nc1ccc(N)c(CO)c1 + ClCl (chlorine) -> Nc1ccc(N)c(CO)c1Cl + Cl (hydrogen chloride)", "delta_h_kj_per_mol": -124, "gibbs_energy_of_reaction_kj_per_mol": -121}
{"reaction": "Nc1ccc(N)c(CO)c1 + ClCl (chlorine) -> Nc1ccc(N)c(C(O)Cl)c1 + Cl (hydrogen chloride)", "delta_h_kj_per_mol": -145, "gibbs_energy_of_reaction_kj_per_mol": -140}
{"reaction": "Nc1ccc(N)c(CO)c1 + C (methane) -> CO (methanol) + Cc1cc(N)ccc1N", "delta_h_kj_per_mol": 28, "gibbs_energy_of_reaction_kj_per_mol": 18}
{"reaction": "Nc1ccc(N)c(CO)c1 + O[N+](=O)[O-] (nitric acid) -> Nc1ccc(N)c([N+](=O)[O-])c1CO + O (water)", "delta_h_kj_per_mol": -124, "gibbs_energy_of_reaction_kj_per_mol": -116}
{"reaction": "Nc1ccc(N)c(CO)c1 -> Nc1ccc(N)c(C=O)c1 + [H][H] (hydrogen)", "delta_h_kj_per_mol": 51, "gibbs_energy_of_reaction_kj_per_mol": 15}
{"reaction": "Nc1ccc(N)c(CO)c1 + ClCl (chlorine) -> Nc1cc(CO)c(N)cc1Cl + Cl (hydrogen chloride)", "delta_h_kj_per_mol": -129, "gibbs_energy_of_reaction_kj_per_mol": -126}
{"reaction": "CN(c1ccc2c(c1)CCCC2)c1ccccc1[N+](=O)[O-] + ClCl (chlorine) -> CN(c1ccccc1[N+](=O)[O-])c1ccc2c(c1Cl)CCCC2 + Cl (hydrogen chloride)", "delta_h_kj_per_mol": -121, "gibbs_energy_of_reaction_kj_per_mol": -116}
{"reaction": "CN(c1ccc2c(c1)CCCC2)c1ccccc1[N+](=O)[O-] + ClCl (chlorine) -> CN(c1ccc2c(c1)CCCC2)c1cc(Cl)ccc1[N+](=O)[O-] + Cl (hydrogen chloride)", "delta_h_kj_per_mol": -120, "gibbs_energy_of_reaction_kj_per_mol": -117}
{"reaction": "CN(c1ccc2c(c1)CCCC2)c1ccccc1[N+](=O)[O-] + ClCl (chlorine) -> O=[N+]([O-])c1ccccc1N(CCl)c1ccc2c(c1)CCCC2 + Cl (hydrogen chloride)", "delta_h_kj_per_mol": -133, "gibbs_energy_of_reaction_kj_per_mol": -131}
{"reaction": "CN(c1ccc2c(c1)CCCC2)c1ccccc1[N+](=O)[O-] + 3 [H][H] (hydrogen) -> CN(c1ccc2c(c1)CCCC2)c1ccccc1N + 2 O (water)", "delta_h_kj_per_mol": -480, "gibbs_energy_of_reaction_kj_per_mol": -467}
{"reaction": "CN(c1ccc2c(c1)CCCC2)c1ccccc1[N+](=O)[O-] + O[N+](=O)[O-] (nitric acid) -> CN(c1ccccc1[N+](=O)[O-])c1ccc2c(c1[N+](=O)[O-])CCCC2 + O (water)", "delta_h_kj_per_mol": -112, "gibbs_energy_of_reaction_kj_per_mol": -105}
{"reaction": "CN(c1ccc2c(c1)CCCC2)c1ccccc1[N+](=O)[O-] + O[N+](=O)[O-] (nitric acid) -> CN(c1cc2c(c([N+](=O)[O-])c1)CCCC2)c1ccccc1[N+](=O)[O-] + O (water)", "delta_h_kj_per_mol": -123, "gibbs_energy_of_reaction_kj_per_mol": -115}
{"reaction": "CN(c1ccc2c(c1)CCCC2)c1ccccc1[N+](=O)[O-] + ClCl (chlorine) -> CN(c1ccc2c(c1)CCCC2Cl)c1ccccc1[N+](=O)[O-] + Cl (hydrogen chloride)", "delta_h_kj_per_mol": -134, "gibbs_energy_of_reaction_kj_per_mol": -130}
{"reaction": "CNc1cc2ccc(CCN3CCCCC3CN)cc2[nH]1 + C (methane) -> CCc1ccc2cc(NC)[nH]c2c1 + CN1CCCCC1CN", "delta_h_kj_per_mol": 11, "gibbs_energy_of_reaction_kj_per_mol": -7}
{"reaction": "CNc1cc2ccc(CCN3CCCCC3CN)cc2[nH]1 + C (methane) -> CN (methylamine) + CNc1cc2ccc(CCN3CCCCC3C)cc2[nH]1", "delta_h_kj_per_mol": 33, "gibbs_energy_of_reaction_kj_per_mol": 20}
{"reaction": "CNc1cc2ccc(CCN3CCCCC3CN)cc2[nH]1 + ClCl (chlorine) -> CNc1cc2ccc(CCN3C(Cl)CCCC3CN)cc2[nH]1 + Cl (hydrogen chloride)", "delta_h_kj_per_mol": -154, "gibbs_energy_of_reaction_kj_per_mol": -156}
{"reaction": "CNc1cc2ccc(CCN3CCCCC3CN)cc2[nH]1 + O[N+](=O)[O-] (nitric acid) -> CNc1[nH]c2cc(CCN3CCCCC3CN)ccc2c1[N+](=O)[O-] + O (water)", "delta_h_kj_per_mol": -161, "gibbs_energy_of_reaction_kj_per_mol": -156}
{"reaction": "CNc1cc2ccc(CCN3CCCCC3CN)cc2[nH]1 + ClCl (chlorine) -> NCC1CCCCN1CCc1ccc2cc(NCCl)[nH]c2c1 + Cl (hydrogen chloride)", "delta_h_kj_per_mol": -132, "gibbs_energy_of_reaction_kj_per_mol": -130}
{"reaction": "CNc1cc2ccc(CCN3CCCCC3CN)cc2[nH]1 + ClCl (chlorine) -> CNc1cc2cc(Cl)c(CCN3CCCCC3CN)cc2[nH]1 + Cl (hydrogen chloride)", "delta_h_kj_per_mol": -133, "gibbs_energy_of_reaction_kj_per_mol": -132}
{"reaction": "CNc1cc2ccc(CCN3CCCCC3CN)cc2[nH]1 + ClCl (chlorine) -> CNc1cc2c(Cl)cc(CCN3CCCCC3CN)cc2[nH]1 + Cl (hydrogen chloride)", "delta_h_kj_per_mol": -132, "gibbs_energy_of_reaction_kj_per_mol": -133}
{"reaction": "CNc1cc2ccc(CCN3CCCCC3CN)cc2[nH]1 + O[N+](=O)[O-] (nitric acid) -> CNc1cc2cc([N+](=O)[O-])c(CCN3CCCCC3CN)cc2[nH]1 + O (water)", "delta_h_kj_per_mol": -119, "gibbs_energy_of_reaction_kj_per_mol": -113}
{"reaction": "CSCC(=O)NCS + C (methane) -> CCSC + O=CNCS", "delta_h_kj_per_mol": 46, "gibbs_energy_of_reaction_kj_per_mol": 35}
{"reaction": "CSCC(=O)NCS + OO (hydrogen peroxide) -> CS(=O)CC(=O)NCS + O (water)", "delta_h_kj_per_mol": -227, "gibbs_energy_of_reaction_kj_per_mol": -218}
{"reaction": "CSCC(=O)NCS + O (water) -> CSCC(=O)O + NCS", "delta_h_kj_per_mol": 36, "gibbs_energy_of_reaction_kj_per_mol": 28}
{"reaction": "CSCC(=O)NCS + ClCl (chlorine) -> CSC(Cl)C(=O)NCS + Cl (hydrogen chloride)", "delta_h_kj_per_mol": -102, "gibbs_energy_of_reaction_kj_per_mol": -100}
{"reaction": "CSCC(=O)NCS + ClCl (chlorine) -> CSCC(=O)NC(S)Cl + Cl (hydrogen chloride)", "delta_h_kj_per_mol": -110, "gibbs_energy_of_reaction_kj_per_mol": -109}
{"reaction": "CSCC(=O)NCS + C (methane) -> CC(=O)NCS + CSC (dimethyl sulfide)", "delta_h_kj_per_mol": 21, "gibbs_energy_of_reaction_kj_per_mol": 9}
{"reaction": "COC(=O)C(O)C#N + ClCl (chlorine) -> COC(=O)C(O)(Cl)C#N + Cl (hydrogen chloride)", "delta_h_kj_per_mol": -108, "gibbs_energy_of_reaction_kj_per_mol": -104}
{"reaction": "COC(=O)C(O)C#N + C (methane) -> CC#N (acetonitrile) + COC(=O)CO", "delta_h_kj_per_mol": -16, "gibbs_energy_of_reaction_kj_per_mol": -21}
{"reaction": "COC(=O)C(O)C#N + ClCl (chlorine) -> N#CC(O)C(=O)OCCl + Cl (hydrogen chloride)", "delta_h_kj_per_mol": -111, "gibbs_energy_of_reaction_kj_per_mol": -108}
{"reaction": "COC(=O)C(O)C#N + O (water) -> COC(=O)C(O)C(N)=O", "delta_h_kj_per_mol": -103, "gibbs_energy_of_reaction_kj_per_mol": -53}
{"reaction": "COC(=O)C(O)C#N -> COC(=O)C(=O)C#N + [H][H] (hydrogen)", "delta_h_kj_per_mol": 113, "gibbs_energy_of_reaction_kj_per_mol": 76}
{"reaction": "COC(=O)C(O)C#N + C (methane) -> CC(O)C#N + COC=O (methyl formate)", "delta_h_kj_per_mol": 18, "gibbs_energy_of_reaction_kj_per_mol": 10}
{"reaction": "COC(=O)C(O)C#N + O (water) -> CO (methanol) + N#CC(O)C(=O)O", "delta_h_kj_per_mol": 26, "gibbs_energy_of_reaction_kj_per_mol": 21}
{"reaction": "CC(=O)NCCCCS + C (methane) -> CCCS + CCNC(C)=O", "delta_h_kj_per_mol": 11, "gibbs_energy_of_reaction_kj_per_mol": -4}
{"reaction": "CC(=O)NCCCCS + ClCl (chlorine) -> CC(=O)NCC(Cl)CCS + Cl (hydrogen chloride)", "delta_h_kj_per_mol": -139, "gibbs_energy_of_reaction_kj_per_mol": -138}
{"reaction": "CC(=O)NCCCCS + ClCl (chlorine) -> CC(=O)NCCC(Cl)CS + Cl (hydrogen chloride)", "delta_h_kj_per_mol": -131, "gibbs_energy_of_reaction_kj_per_mol": -128}
{"reaction": "CC(=O)NCCCCS + O (water) -> CC(=O)O (acetic acid) + NCCCCS", "delta_h_kj_per_mol": 24, "gibbs_energy_of_reaction_kj_per_mol": 17}
{"reaction": "CCc1cnc(C(C)(C)C)nc1 + C (methane) -> CC (ethane) + Cc1cnc(C(C)(C)C)nc1", "delta_h_kj_per_mol": 12, "gibbs_energy_of_reaction_kj_per_mol": 7}
{"reaction": "CCc1cnc(C(C)(C)C)nc1 + ClCl (chlorine) -> CC(C)(C)c1ncc(CCCl)cn1 + Cl (hydrogen chloride)", "delta_h_kj_per_mol": -116, "gibbs_energy_of_reaction_kj_per_mol": -114}
{"reaction": "CCc1cnc(C(C)(C)C)nc1 + ClCl (chlorine) -> CCc1cnc(C(C)(C)C)nc1Cl + Cl (hydrogen chloride)", "delta_h_kj_per_mol": -134, "gibbs_energy_of_reaction_kj_per_mol": -130}
{"reaction": "CCc1cnc(C(C)(C)C)nc1 + O[N+](=O)[O-] (nitric acid) -> CCc1cnc(C(C)(C)C)nc1[N+](=O)[O-] + O (water)", "delta_h_kj_per_mol": -113, "gibbs_energy_of_reaction_kj_per_mol": -106}
{"reaction": "CCc1cnc(C(C)(C)C)nc1 + ClCl (chlorine) -> CCc1cnc(C(C)(C)CCl)nc1 + Cl (hydrogen chloride)", "delta_h_kj_per_mol": -123, "gibbs_energy_of_reaction_kj_per_mol": -119}
{"reaction": "NCc1nc2ccc(O)cc2[nH]1 + O[N+](=O)[O-] (nitric acid) -> NCc1nc2c([N+](=O)[O-])cc(O)cc2[nH]1 + O (water)", "delta_h_kj_per_mol": -110, "gibbs_energy_of_reaction_kj_per_mol": -105}
{"reaction": "NCc1nc2ccc(O)cc2[nH]1 + ClCl (chlorine) -> NCc1nc2ccc(O)c(Cl)c2[nH]1 + Cl (hydrogen chloride)", "delta_h_kj_per_mol": -128, "gibbs_energy_of_reaction_kj_per_mol": -125}
{"reaction": "NCc1nc2ccc(O)cc2[nH]1 + C (methane) -> CN (methylamine) + Cc1nc2ccc(O)cc2[nH]1", "delta_h_kj_per_mol": 23, "gibbs_energy_of_reaction_kj_per_mol": 13}
{"reaction": "NCc1nc2ccc(O)cc2[nH]1 + O[N+](=O)[O-] (nitric acid) -> NCc1nc2cc([N+](=O)[O-])c(O)cc2[nH]1 + O (water)", "delta_h_kj_per_mol": -145, "gibbs_energy_of_reaction_kj_per_mol": -136}
{"reaction": "NCc1nc2ccc(O)cc2[nH]1 + ClCl (chlorine) -> NCc1nc2c(Cl)cc(O)cc2[nH]1 + Cl (hydrogen chloride)", "delta_h_kj_per_mol": -119, "gibbs_energy_of_reaction_kj_per_mol": -117}
{"reaction": "NCc1nc2ccc(O)cc2[nH]1 + ClCl (chlorine) -> NC(Cl)c1nc2ccc(O)cc2[nH]1 + Cl (hydrogen chloride)", "delta_h_kj_per_mol": -132, "gibbs_energy_of_reaction_kj_per_mol": -129}